## Enthalpies of isomers, calculated (gas phase, 298.15 K)

### C12H12ClF3O2 (±0.03 eV)

isomer                                 ΔH relative to the lowest isomer listed (eV)
C[C@@H](CC(F)(F)F)OC(=O)Cc1ccc(Cl)cc1  0.000
CC(=O)O[C@@H](CCCl)c1ccc(C(F)(F)F)cc1  0.047
O=C(CCCl)C[C@@H](O)c1ccc(C(F)(F)F)cc1  0.530

### C2H3BrO2 (±0.011 eV)

isomer              ΔH relative to the lowest isomer listed (eV)
O=C(O)CBr           0.000
O=C(Br)CO           0.533
O=COCBr             0.632
O[C@@H]1O[C@@H]1Br  1.626
Br[C@@H]1COO1       4.188

### C8H8O2 (±0.009 eV)

isomer                ΔH relative to the lowest isomer listed (eV)
C#CCC(=C)/C=C/C(=O)O  0.000
C#CCC(=C)/C=C\C(=O)O  0.265

### C13H16N2O2 (±0.012 eV)

isomer                               ΔH relative to the lowest isomer listed (eV)
O=C(c1ccncn1)[C@@]12CCCC[C@@H]1CCO2  0.000
O=C(c1ccncn1)[C@@]12CCCC[C@H]1CCO2   0.216

### C7H8F2 (±0.008 eV)

isomer           ΔH relative to the lowest isomer listed (eV)
CC#C/C=C\CC(F)F  0.000
CC#C/C=C/CC(F)F  0.036

### C10H20F2N2 (±0.03 eV)

isomer                                ΔH relative to the lowest isomer listed (eV)
CC(C)(C)[C@@H]1CC[C@@H](C(F)(F)NN)C1  0.000
CNC[C@@H](C(F)F)[C@H]1CNC[C@@H](C)C1  0.100